Computed tautomers (isolated molecules, 298.15 K, from a machine-learned potential, ±3 kJ/mol):

| tautomer A | tautomer B | ΔH (A to B) (kJ/mol) | ΔG (A to B) (kJ/mol) |
| --- | --- | --- | --- |
| CS(=O)(=O)CNC(=O)C(N)S(C)(=O)=O | CS(=O)(=O)CNC(O)=C(N)S(C)(=O)=O | 63.6 | 65.0 |
| CS(=O)(=O)CNC(=O)C(N)S(C)(=O)=O | CS(=O)(=O)CN=C(O)C(N)S(C)(=O)=O | 58.6 | 61.9 |
| CS(=O)(=O)CNC(=O)C(N)S(C)(=O)=O | CS(=O)(=O)CNC(O)C(=N)S(C)(=O)=O | 113.2 | 114.9 |
| CS(=O)(=O)CNC(=O)C(N)[N+](=O)[O-] | CS(=O)(=O)CN=C(O)C(N)=[N+]([O-])O | 66.5 | 68.1 |
| CS(=O)(=O)CNC(=O)C(N)[N+](=O)[O-] | CS(=O)(=O)CNC(O)C(=N)[N+](=O)[O-] | 120.3 | 121.2 |
| CS(=O)(=O)CNC(=O)C(N)[N+](=O)[O-] | CS(=O)(=O)CN=C(O)C(N)[N+](=O)[O-] | 50.8 | 52.3 |
| CS(=O)(=O)CNC(=O)C(N)[N+](=O)[O-] | CS(=O)(=O)CNC(O)=C(N)[N+](=O)[O-] | 47.4 | 50.3 |
| CS(=O)C(N)C(=O)NCc1ccc(C#N)cc1 | CS(=O)C(=N)C(O)NCc1ccc(C#N)cc1 | 102.1 | 100.2 |
| CS(=O)C(N)C(=O)NCc1ccc(C#N)cc1 | CS(=O)C(N)=C(O)NCc1ccc(C#N)cc1 | 101.8 | 100.6 |
| CS(=O)C(N)C(=O)NCc1ccc(C#N)cc1 | CS(=O)C(N)C(O)=NCc1ccc(C#N)cc1 | 56.7 | 55.4 |
| CS(=O)C(N)C(=O)NCc1ccco1 | CS(=O)C(=N)C(O)NCc1ccco1 | 108.6 | 106.9 |
| CS(=O)C(N)C(=O)NCc1ccco1 | CS(=O)C(N)C(O)=NCc1ccco1 | 64.3 | 61.6 |
| CS(=O)C(N)C(=O)NCc1ccco1 | CS(=O)C(N)=C(O)NCc1ccco1 | 87.0 | 85.7 |